**Bond lengths and angles (computed, isolated molecules, atoms numbered as in the SMILES, hydrogens last)**

**C1CC[C@H]2S[C@H](C[C@@H]3CC[C@H]4CC[C@H]4CC3)CC[C@H]2C1**

{"bond": "C1-C2", "length_angstrom": 1.525}
{"bond": "C2-C3", "length_angstrom": 1.527}
{"bond": "C3-C4", "length_angstrom": 1.528}
{"bond": "C4-S5", "length_angstrom": 1.815}
{"bond": "S5-C6", "length_angstrom": 1.818}
{"bond": "C6-C7", "length_angstrom": 1.525}
{"bond": "C7-C8", "length_angstrom": 1.531}
{"bond": "C8-C9", "length_angstrom": 1.532}
{"bond": "C9-C10", "length_angstrom": 1.529}
{"bond": "C10-C11", "length_angstrom": 1.522}
{"bond": "C11-C12", "length_angstrom": 1.547}
{"bond": "C12-C13", "length_angstrom": 1.545}
{"bond": "C13-C14", "length_angstrom": 1.546}
{"bond": "C14-C15", "length_angstrom": 1.523}
{"bond": "C15-C16", "length_angstrom": 1.529}
{"bond": "C6-C17", "length_angstrom": 1.522}
{"bond": "C17-C18", "length_angstrom": 1.525}
{"bond": "C18-C19", "length_angstrom": 1.529}
{"bond": "C19-C20", "length_angstrom": 1.533}
{"bond": "C20-C1", "length_angstrom": 1.526}
{"bond": "C19-C4", "length_angstrom": 1.533}
{"bond": "C16-C8", "length_angstrom": 1.536}
{"bond": "C14-C11", "length_angstrom": 1.555}

{"angle": "C2-C1-C20", "value_degrees": 110.8}
{"angle": "C1-C2-C3", "value_degrees": 111.2}
{"angle": "C2-C3-C4", "value_degrees": 110.7}
{"angle": "C3-C4-S5", "value_degrees": 112.8}
{"angle": "C3-C4-C19", "value_degrees": 112.5}
{"angle": "S5-C4-C19", "value_degrees": 112.2}
{"angle": "C4-S5-C6", "value_degrees": 100.3}
{"angle": "S5-C6-C7", "value_degrees": 108.1}
{"angle": "S5-C6-C17", "value_degrees": 110.5}
{"angle": "C7-C6-C17", "value_degrees": 111.6}
{"angle": "C6-C7-C8", "value_degrees": 115.7}
{"angle": "C7-C8-C9", "value_degrees": 109.2}
{"angle": "C7-C8-C16", "value_degrees": 111.9}
{"angle": "C9-C8-C16", "value_degrees": 113.3}

**C1CC[C@H]2S[C@H](NC[C@]34CCCC[C@@H]3CCSC4)C[C@@H]2C1**

{"bond": "C1-C2", "length_angstrom": 1.528}
{"bond": "C2-C3", "length_angstrom": 1.530}
{"bond": "C3-C4", "length_angstrom": 1.517}
{"bond": "C4-S5", "length_angstrom": 1.811}
{"bond": "S5-C6", "length_angstrom": 1.841}
{"bond": "C6-N7", "length_angstrom": 1.449}
{"bond": "N7-C8", "length_angstrom": 1.453}
{"bond": "C8-C9", "length_angstrom": 1.539}
{"bond": "C9-C10", "length_angstrom": 1.544}
{"bond": "C10-C11", "length_angstrom": 1.528}
{"bond": "C11-C12", "length_angstrom": 1.526}
{"bond": "C12-C13", "length_angstrom": 1.526}
{"bond": "C13-C14", "length_angstrom": 1.526}
{"bond": "C14-C15", "length_angstrom": 1.528}
{"bond": "C15-C16", "length_angstrom": 1.522}
{"bond": "C16-S17", "length_angstrom": 1.809}
{"bond": "S17-C18", "length_angstrom": 1.809}
{"bond": "C6-C19", "length_angstrom": 1.540}
{"bond": "C19-C20", "length_angstrom": 1.521}
{"bond": "C20-C21", "length_angstrom": 1.521}
{"bond": "C21-C1", "length_angstrom": 1.529}
{"bond": "C20-C4", "length_angstrom": 1.522}
{"bond": "C14-C9", "length_angstrom": 1.546}
{"bond": "C18-C9", "length_angstrom": 1.533}

{"angle": "C2-C1-C21", "value_degrees": 111.8}
{"angle": "C1-C2-C3", "value_degrees": 111.9}
{"angle": "C2-C3-C4", "value_degrees": 108.8}
{"angle": "C3-C4-S5", "value_degrees": 114.8}
{"angle": "C3-C4-C20", "value_degrees": 111.7}
{"angle": "S5-C4-C20", "value_degrees": 103.7}
{"angle": "C4-S5-C6", "value_degrees": 91.9}
{"angle": "S5-C6-N7", "value_degrees": 111.0}
{"angle": "S5-C6-C19", "value_degrees": 107.1}
{"angle": "N7-C6-C19", "value_degrees": 109.8}
{"angle": "C6-N7-C8", "value_degrees": 112.4}
{"angle": "N7-C8-C9", "value_degrees": 116.7}
{"angle": "C8-C9-C10", "value_degrees": 106.5}
{"angle": "C8-C9-C14", "value_degrees": 115.3}

**C1CC[C@H]2S[C@H]3CCC[C@H]3[C@@H]2COC1**

{"bond": "C1-C2", "length_angstrom": 1.527}
{"bond": "C2-C3", "length_angstrom": 1.534}
{"bond": "C3-C4", "length_angstrom": 1.532}
{"bond": "C4-S5", "length_angstrom": 1.826}
{"bond": "S5-C6", "length_angstrom": 1.818}
{"bond": "C6-C7", "length_angstrom": 1.528}
{"bond": "C7-C8", "length_angstrom": 1.527}
{"bond": "C8-C9", "length_angstrom": 1.535}
{"bond": "C9-C10", "length_angstrom": 1.545}
{"bond": "C10-C11", "length_angstrom": 1.526}
{"bond": "C11-C12", "length_angstrom": 1.517}
{"bond": "C12-O13", "length_angstrom": 1.418}
{"bond": "O13-C14", "length_angstrom": 1.416}
{"bond": "C14-C1", "length_angstrom": 1.519}
{"bond": "C11-C4", "length_angstrom": 1.527}
{"bond": "C10-C6", "length_angstrom": 1.551}

{"angle": "C2-C1-C14", "value_degrees": 115.8}
{"angle": "C1-C2-C3", "value_degrees": 117.1}
{"angle": "C2-C3-C4", "value_degrees": 114.2}
{"angle": "C3-C4-S5", "value_degrees": 110.7}
{"angle": "C3-C4-C11", "value_degrees": 115.6}
{"angle": "S5-C4-C11", "value_degrees": 103.1}
{"angle": "C4-S5-C6", "value_degrees": 93.9}
{"angle": "S5-C6-C7", "value_degrees": 115.6}
{"angle": "S5-C6-C10", "value_degrees": 107.8}
{"angle": "C7-C6-C10", "value_degrees": 104.7}
{"angle": "C6-C7-C8", "value_degrees": 102.3}
{"angle": "C7-C8-C9", "value_degrees": 103.3}
{"angle": "C8-C9-C10", "value_degrees": 105.6}
{"angle": "C9-C10-C11", "value_degrees": 114.6}

**C1CC[C@H]2S[C@@H]3CCC[C@H]3[C@H]2COC1**

{"bond": "C1-C2", "length_angstrom": 1.527}
{"bond": "C2-C3", "length_angstrom": 1.540}
{"bond": "C3-C4", "length_angstrom": 1.524}
{"bond": "C4-S5", "length_angstrom": 1.852}
{"bond": "S5-C6", "length_angstrom": 1.807}
{"bond": "C6-C7", "length_angstrom": 1.520}
{"bond": "C7-C8", "length_angstrom": 1.558}
{"bond": "C8-C9", "length_angstrom": 1.559}
{"bond": "C9-C10", "length_angstrom": 1.524}
{"bond": "C10-C11", "length_angstrom": 1.526}
{"bond": "C11-C12", "length_angstrom": 1.526}
{"bond": "C12-O13", "length_angstrom": 1.411}
{"bond": "O13-C14", "length_angstrom": 1.419}
{"bond": "C14-C1", "length_angstrom": 1.515}
{"bond": "C11-C4", "length_angstrom": 1.543}
{"bond": "C10-C6", "length_angstrom": 1.522}

{"angle": "C2-C1-C14", "value_degrees": 115.2}
{"angle": "C1-C2-C3", "value_degrees": 115.4}
{"angle": "C2-C3-C4", "value_degrees": 113.1}
{"angle": "C3-C4-S5", "value_degrees": 110.7}
{"angle": "C3-C4-C11", "value_degrees": 119.6}
{"angle": "S5-C4-C11", "value_degrees": 107.0}
{"angle": "C4-S5-C6", "value_degrees": 93.2}
{"angle": "S5-C6-C7", "value_degrees": 123.4}
{"angle": "S5-C6-C10", "value_degrees": 105.1}
{"angle": "C7-C6-C10", "value_degrees": 101.7}
{"angle": "C6-C7-C8", "value_degrees": 101.9}
{"angle": "C7-C8-C9", "value_degrees": 106.7}
{"angle": "C8-C9-C10", "value_degrees": 102.3}
{"angle": "C9-C10-C11", "value_degrees": 126.9}